Interaction energies (calculated, isolated molecules, molecules kept rigid in the shapes that they have in contact, zero with the same shapes far apart, ±0.1 kcal/mol):

N#C[C@@H](F)Cl and CCO, C···O:

distance (Å),interaction energy (kcal/mol)
2.67,-2.5
2.87,-5.6
3.07,-6.2
3.27,-5.9
3.47,-5.2
3.77,-4.0
4.07,-3.0
4.57,-1.9
5.07,-1.3
6.07,-0.6
7.07,-0.4
9.07,-0.1

NC(N)=[NH2+] and C#C, N···C:

distance (Å),interaction energy (kcal/mol)
2.97,-7.1
3.17,-9.4
3.37,-10.0
3.57,-9.6
3.77,-8.8
4.07,-7.3
4.37,-5.9
4.87,-4.1
5.37,-2.8
6.37,-1.5
7.37,-0.9
9.37,-0.4

CC(C)=O and c1ccc2[nH]ccc2c1, O···N:

distance (Å),interaction energy (kcal/mol)
2.55,-4.5
2.75,-7.8
2.95,-8.6
3.15,-8.1
3.35,-7.3
3.65,-5.8
3.95,-4.5
4.45,-2.9
4.95,-1.9
5.95,-0.9
6.95,-0.5
8.95,-0.2

CN(C)[C@@H]1CS1 and CC(=O)O, N···H:

distance (Å),interaction energy (kcal/mol)
1.37,-3.4
1.57,-10.8
1.77,-12.4
1.97,-11.6
2.17,-9.9
2.47,-7.2
2.77,-5.1
3.27,-2.8
3.77,-1.6
4.77,-0.6
5.77,-0.2
7.77,-0.1

CO[C@@H](C)N and CCO, O···H:

distance (Å),interaction energy (kcal/mol)
1.48,-2.8
1.68,-7.5
1.88,-8.5
2.08,-7.9
2.28,-6.9
2.58,-5.1
2.88,-3.7
3.38,-2.1
3.88,-1.2
4.88,-0.5
5.88,-0.2
7.88,-0.1

c1ccccc1 and CC(C)=O, C···C:

distance (Å),interaction energy (kcal/mol)
3.00,-2.0
3.20,-3.7
3.40,-4.1
3.60,-3.9
3.80,-3.4
4.10,-2.6
4.40,-2.0
4.90,-1.2
5.40,-0.8
6.40,-0.3
7.40,-0.2
9.40,-0.1